Conformers (calculated, gas phase, atoms numbered as in the SMILES, hydrogens last, ±0.1 kcal/mol)

**COC(=O)/C(O)=C\C(=O)CN(C)C**

conformer: shape | relative energy (kcal/mol)
1: C1-O2-C3-O4 -7°; O2-C3-C5-O6 157°; C3-C5-O6-H17 8°; C5-C7-C8-O9 -37°; C7-C8-C10-N11 -40°; hydrogen bond O6-H···O4 2.04 Å | 0.00
2: C1-O2-C3-O4 -4°; O2-C3-C5-O6 35°; C3-C5-O6-H17 -13°; C5-C7-C8-O9 -159°; C7-C8-C10-N11 30° | 0.28
3: C1-O2-C3-O4 -6°; O2-C3-C5-O6 159°; C3-C5-O6-H17 7°; C5-C7-C8-O9 -35°; C7-C8-C10-N11 47°; hydrogen bond O6-H···O4 2.02 Å | 0.65
4: C1-O2-C3-O4 4°; O2-C3-C5-O6 -173°; C3-C5-O6-H17 -3°; C5-C7-C8-O9 80°; C7-C8-C10-N11 -46°; hydrogen bond O6-H···O4 2.05 Å | 1.22

**CBCC(C)(C)C**

1: C1-B2-C3-C4 -177°; B2-C3-C4-C5 60° | 0.00
2: C1-B2-C3-C4 179°; B2-C3-C4-C5 61° | 0.86
3: C1-B2-C3-C4 1°; B2-C3-C4-C5 -61° | 1.55

**NC[C@@H](CCc1ccccc1)c1ccc(F)cc1**

1: H19-N1-C2-C3 -59°; N1-C2-C3-C4 177°; C2-C3-C4-C5 -176°; C3-C4-C5-C6 59°; C4-C5-C6-C7 -117° | 0.00
2: H19-N1-C2-C3 -59°; N1-C2-C3-C4 179°; C2-C3-C4-C5 -154°; C3-C4-C5-C6 -58°; C4-C5-C6-C7 121° | 1.36
3: H19-N1-C2-C3 56°; N1-C2-C3-C4 178°; C2-C3-C4-C5 -64°; C3-C4-C5-C6 -56°; C4-C5-C6-C7 112° | 1.44
4: H19-N1-C2-C3 175°; N1-C2-C3-C4 174°; C2-C3-C4-C5 -176°; C3-C4-C5-C6 60°; C4-C5-C6-C7 65° | 1.52
5: H19-N1-C2-C3 166°; N1-C2-C3-C4 63°; C2-C3-C4-C5 -177°; C3-C4-C5-C6 179°; C4-C5-C6-C7 90° | 1.68

**c1ncc(CCc2cncnn2)cn1**

1: C3-C4-C5-C6 93°; C4-C5-C6-C7 -61°; C5-C6-C7-C8 111° | 0.00
2: C3-C4-C5-C6 83°; C4-C5-C6-C7 60°; C5-C6-C7-C8 -118° | 0.02
3: C3-C4-C5-C6 -81°; C4-C5-C6-C7 177°; C5-C6-C7-C8 112° | 0.92
4: C3-C4-C5-C6 74°; C4-C5-C6-C7 58°; C5-C6-C7-C8 76° | 1.39
5: C3-C4-C5-C6 84°; C4-C5-C6-C7 61°; C5-C6-C7-C8 79° | 1.39

**CN[C@@H](O)N(N)[C@@H]1C[C@@H](/C=N/O)CS[C@@H]1C(C)C**

1: C1-N2-C3-O4 168°; N2-C3-O4-H24 -31°; N2-C3-N5-N6 -59°; C3-N5-N6-H25 -79°; C3-N5-C7-C8 -83°; N5 on C7 axial; C10 on C9 equatorial; C16 on C15 equatorial | 0.00
2: C1-N2-C3-O4 174°; N2-C3-O4-H24 -39°; N2-C3-N5-N6 -60°; C3-N5-N6-H25 85°; C3-N5-C7-C8 -50°; N5 on C7 axial; C10 on C9 equatorial; C16 on C15 equatorial | 2.19
3: C1-N2-C3-O4 -49°; N2-C3-O4-H24 147°; N2-C3-N5-N6 -156°; C3-N5-N6-H25 131°; C3-N5-C7-C8 -142°; N5 on C7 axial; C10 on C9 equatorial; C16 on C15 equatorial | 3.76
4: C1-N2-C3-O4 61°; N2-C3-O4-H24 76°; N2-C3-N5-N6 -73°; C3-N5-N6-H25 66°; C3-N5-C7-C8 51°; N5 on C7 axial; C10 on C9 equatorial; C16 on C15 equatorial | 3.94
5: C1-N2-C3-O4 161°; N2-C3-O4-H24 80°; N2-C3-N5-N6 -67°; C3-N5-N6-H25 172°; C3-N5-C7-C8 -25°; N5 on C7 axial; C10 on C9 equatorial; C16 on C15 equatorial | 7.04

**CN[C@@H](O)N(N)[C@@H]1C[C@H](/C=N/O)CS[C@@H]1C(C)C**

1: C1-N2-C3-O4 167°; N2-C3-O4-H24 -31°; N2-C3-N5-N6 -53°; C3-N5-N6-H25 -88°; C3-N5-C7-C8 -44°; N5 on C7 equatorial; C10 on C9 equatorial; C16 on C15 axial | 0.00
2: C1-N2-C3-O4 69°; N2-C3-O4-H24 36°; N2-C3-N5-N6 -63°; C3-N5-N6-H25 -57°; C3-N5-C7-C8 -47°; N5 on C7 equatorial; C10 on C9 equatorial; C16 on C15 axial | 1.75
3: C1-N2-C3-O4 167°; N2-C3-O4-H24 -26°; N2-C3-N5-N6 -64°; C3-N5-N6-H25 -83°; C3-N5-C7-C8 37°; N5 on C7 equatorial; C10 on C9 equatorial; C16 on C15 axial | 2.34
4: C1-N2-C3-O4 60°; N2-C3-O4-H24 77°; N2-C3-N5-N6 -66°; C3-N5-N6-H25 -153°; C3-N5-C7-C8 175°; N5 on C7 equatorial; C10 on C9 equatorial; C16 on C15 axial | 2.92
5: C1-N2-C3-O4 174°; N2-C3-O4-H24 -36°; N2-C3-N5-N6 -69°; C3-N5-N6-H25 85°; C3-N5-C7-C8 35°; N5 on C7 equatorial; C10 on C9 equatorial; C16 on C15 axial | 3.69